Bonds broken and formed, computed (gas phase, 298.15 K, bond dissociation enthalpies in kcal/mol, ±0.5 kcal/mol)

C#CC(O)C(=O)OCC(N)=O + S (hydrogen sulfide) -> C#CC(O)S + NC(=O)COC=O
Broken: C-C in C#CC(O)C(=O)OCC(N)=O 76.2, S-H in S (hydrogen sulfide) 90.9
Formed: C-S in C#CC(O)S 58.8, C-H in NC(=O)COC=O 99.5
ΔH = 167.1 - 158.3 = 8.8 kcal/mol

C#CC(O)C(=O)OCCC + C (methane) -> C#CC (propyne) + CCCOC(=O)CO
Broken: C-C in C#CC(O)C(=O)OCCC 105.9, C-H in C (methane) 104.7
Formed: C-C in C#CC (propyne) 126.2, C-H in CCCOC(=O)CO 84.8
ΔH = 210.6 - 211.0 = -0.4 kcal/mol